Isomers (computed, gas phase, 298.15 K):

**C10H13NO3 (±0.6 kcal/mol)**

isomer: ΔH relative to the lowest isomer listed (kcal/mol)
- Cc1cc(O)ncc1[C@@H](C)CC(=O)O: 0.0
- Cc1ccc([C@@H](NCO)C(=O)O)cc1: 16.4
- NC(=O)[C@@H](CO)COc1ccccc1: 20.3
- COc1ccc([C@@H](O)C(=O)CN)cc1: 40.1
- COC(=O)/C=C/C=C/C=C/NC(C)=O: 37.0
- O=NOC[C@@H](O)CCc1ccccc1: 85.1
- CC(=O)C[C@@H](O)[C@@H](O)c1ccncc1: 27.2
- CC(=O)OCOc1cccc(CN)c1: 27.1

**C17H17NO (±0.8 kcal/mol)**

- O=C(C[C@@H]1CCCc2cnccc21)c1ccccc1: 0.0
- CC(=O)Nc1ccc2c(c1Cc1ccccc1)CC2: 12.9
- NCc1ccccc1C(=O)[C@@H]1CCc2ccccc21: 3.7

**C2H8O8P2 (±0.5 kcal/mol)**

- O=P(O)(O)O[P@@](=O)(O)OCCO: 0.0
- COCO[P@@](=O)(O)OP(=O)(O)O: 7.0

**C10H15NO2 (±0.6 kcal/mol)**

- COCCOCc1ccc(N)cc1: 40.5
- C=C(C)[C@@H]1C(=O)NC(=O)[C@H]1C(C)C: 0.0
- O[C@@H](c1ncco1)C1CCCCC1: 21.1

**C8H9NO3 (±0.5 kcal/mol)**

- O=C(O)CNc1cccc(O)c1: 1.3
- Nc1cccc(OCC(=O)O)c1: 7.9
- NCOc1cccc(C(=O)O)c1: 3.0
- CCOc1cccc([N+](=O)[O-])c1: 78.9
- Cc1cccc(OC[N+](=O)[O-])c1: 80.8
- NC(=O)c1cccc(OCO)c1: 5.7
- NC(=O)COc1cccc(O)c1: 7.6
- O=C(O)c1cccc(NCO)c1: 0.0

**C12H11N3OS (±0.3 kcal/mol)**

- O/N=C/c1cccc(C/C=C/c2cnns2)c1: 0.0
- O/N=C/c1cccc(C/C=C\c2cnns2)c1: 1.8
- O/N=C\c1cccc(C/C=C/c2cnns2)c1: 1.8
- O/N=C\c1cccc(C/C=C\c2cnns2)c1: 3.7